# Bond dissociation enthalpy by substituent, calculated (gas phase, 298.15 K, from a machine-learned potential, ±3 kJ/mol)

substituent: molecule | product | bond dissociation enthalpy (kJ/mol)
- carbamoyl: NC(=O)C(NC(=O)c1ccccc1)C(N)=O | [NH]C(C(N)=O)C(N)=O + O=[C]c1ccccc1 | 400
- H: NC(=O)CNC(=O)c1ccccc1 | [NH]CC(N)=O + O=[C]c1ccccc1 | 401
- trifluoromethyl: NC(=O)C(NC(=O)c1ccccc1)C(F)(F)F | [NH]C(C(N)=O)C(F)(F)F + O=[C]c1ccccc1 | 411
- acetyl: CC(=O)C(NC(=O)c1ccccc1)C(N)=O | CC(=O)C([NH])C(N)=O + O=[C]c1ccccc1 | 413
- hydroxymethyl: NC(=O)C(CO)NC(=O)c1ccccc1 | [NH]C(CO)C(N)=O + O=[C]c1ccccc1 | 421